Conformers of CCCC(=O)SCP(C)C, calculated (isolated molecules, atoms numbered as in the SMILES, hydrogens last, machine-learned potential, ±0.004 eV)

conformer	shape	energy above the lowest (eV)
1	C1-C2-C3-C4 -66°; C2-C3-C4-O5 -42°; C3-C4-S6-C7 178°; C4-S6-C7-P8 106°; S6-C7-P8-C9 -170°	0.000
2	C1-C2-C3-C4 66°; C2-C3-C4-O5 -88°; C3-C4-S6-C7 -173°; C4-S6-C7-P8 103°; S6-C7-P8-C9 -171°	0.019
3	C1-C2-C3-C4 -62°; C2-C3-C4-O5 95°; C3-C4-S6-C7 177°; C4-S6-C7-P8 106°; S6-C7-P8-C9 -72°	0.038
4	C1-C2-C3-C4 66°; C2-C3-C4-O5 39°; C3-C4-S6-C7 -177°; C4-S6-C7-P8 178°; S6-C7-P8-C9 -176°	0.055
5	C1-C2-C3-C4 180°; C2-C3-C4-O5 -1°; C3-C4-S6-C7 180°; C4-S6-C7-P8 -179°; S6-C7-P8-C9 -51°	0.058